Torsional energies of C/C=C/c1ccco1 (calculated, gas phase, the rest relaxed at each angle, atoms numbered as in the SMILES, hydrogens last, from a machine-learned potential, ±0.1 kcal/mol):

C2-C3-C4-C5 angle (degrees)	relative energy (kcal/mol)
-120	4.2
-60	3.3
0	1.3
60	3.3
120	4.2
180	0.0